# Conformers, calculated (gas phase, atoms numbered as in the SMILES, hydrogens last, ±0.004 eV)

## C#CN1CCCC[C@H](NCc2cc(C(N)=O)c(C)cn2)C1

conformer	shape	relative energy (eV)
1	C7-C8-N9-C10 78°; C8-N9-C10-C11 164°; N9-C10-C11-C12 137°; C12-C13-C14-N15 -37°; C13-C14-N15-H36 -174°	0.000
2	C7-C8-N9-C10 150°; C8-N9-C10-C11 172°; N9-C10-C11-C12 -28°; C12-C13-C14-N15 -36°; C13-C14-N15-H36 -15°	0.032
3	C7-C8-N9-C10 167°; C8-N9-C10-C11 164°; N9-C10-C11-C12 -57°; C12-C13-C14-N15 -29°; C13-C14-N15-H36 -18°	0.039
4	C7-C8-N9-C10 49°; C8-N9-C10-C11 68°; N9-C10-C11-C12 45°; C12-C13-C14-N15 -35°; C13-C14-N15-H36 -14°	0.043
5	C7-C8-N9-C10 -47°; C8-N9-C10-C11 178°; N9-C10-C11-C12 72°; C12-C13-C14-N15 -36°; C13-C14-N15-H36 -16°	0.085

## CC(=O)N[C@H]1NC(=O)[C@H]1S

conformer	shape	relative energy (eV)
1	C1-C2-N4-C5 -179°; C2-N4-C5-N6 65°; C7-C9-S10-H18 18°	0.000
2	C1-C2-N4-C5 -177°; C2-N4-C5-N6 65°; C7-C9-S10-H18 15°	0.000
3	C1-C2-N4-C5 -180°; C2-N4-C5-N6 67°; C7-C9-S10-H18 14°	0.003
4	C1-C2-N4-C5 169°; C2-N4-C5-N6 -178°; C7-C9-S10-H18 176°	0.076

18
CC(=O)N[C@H]1NC(=O)[C@H]1S conformer 1, 0.000 eV
C -2.0412 -1.4511 -1.5527
C -0.9320 -0.4428 -1.4183
O -0.7671 0.4686 -2.2122
N -0.0906 -0.6104 -0.3622
C 0.9725 0.3228 -0.1671
N 0.5663 1.6872 0.1431
C 1.1166 1.7329 1.3906
O 1.1616 2.5642 2.2527
C 1.6388 0.2838 1.2422
S 1.0801 -0.8976 2.4730
H -2.1859 -2.0421 -0.6516
H -1.7994 -2.1191 -2.3773
H -2.9588 -0.9275 -1.8037
H -0.2930 -1.2628 0.3786
H 1.6693 0.2768 -1.0012
H 0.1103 2.3762 -0.4317
H 2.7229 0.2277 1.1966
H 0.0298 -0.1867 2.9012

18
CC(=O)N[C@H]1NC(=O)[C@H]1S conformer 2, 0.000 eV
C -1.7743 0.1002 2.3375
C -1.4725 -0.2863 0.9146
O -2.3449 -0.4807 0.0842
N -0.1571 -0.4032 0.5867
C 0.1966 -0.6986 -0.7653
N -0.1508 0.3228 -1.7443
C 1.1275 0.6469 -2.0909
O 1.6125 1.4547 -2.8317
C 1.6888 -0.4287 -1.1299
S 2.8379 0.1431 0.1259
H -2.2427 1.0822 2.3364
H -2.4903 -0.6095 2.7435
H -0.8878 0.1246 2.9668
H 0.5735 -0.1126 1.2169
H -0.1731 -1.6832 -1.0425
H -1.0519 0.6437 -2.0583
H 2.1502 -1.2617 -1.6528
H 2.5585 1.4465 0.0033

18
CC(=O)N[C@H]1NC(=O)[C@H]1S conformer 3, 0.003 eV
C 0.2908 -0.8247 2.8219
C 0.6733 -0.9006 1.3682
O 1.2840 -1.8388 0.8843
N 0.3199 0.1709 0.6055
C 0.6427 0.1720 -0.7843
N -0.0613 -0.8112 -1.5994
C -0.7377 0.0850 -2.3728
O -1.5392 -0.0136 -3.2587
C -0.0725 1.2692 -1.6311
S -1.1898 2.4321 -0.8393
H 1.0789 -0.3078 3.3680
H -0.6411 -0.2827 2.9699
H 0.2019 -1.8319 3.2148
H -0.3046 0.8831 0.9494
H 1.7210 0.1227 -0.9177
H 0.0014 -1.8158 -1.6091
H 0.6133 1.8319 -2.2578
H -2.2810 1.6601 -0.9116

18
CC(=O)N[C@H]1NC(=O)[C@H]1S conformer 4, 0.076 eV
C 0.3407 2.7842 0.4942
C 0.8321 1.3860 0.2313
O 1.8273 1.1490 -0.4295
N 0.0888 0.3790 0.7859
C 0.3640 -0.9688 0.3865
N -0.5265 -1.9294 1.0146
C -0.9985 -2.4733 -0.1598
O -1.7332 -3.3887 -0.3926
C -0.1789 -1.4699 -0.9960
S -1.1831 -0.3630 -1.9832
H 1.1933 3.4144 0.7292
H -0.3861 2.8296 1.3014
H -0.1183 3.1628 -0.4179
H -0.8643 0.5827 1.0376
H 1.4261 -1.1625 0.5098
H -0.5053 -2.3290 1.9390
H 0.5778 -1.9615 -1.6007
H -0.1560 0.3584 -2.4499

## C=C[C@H](OC/C=C\OC)c1ccc([N+](=O)[O-])cc1

conformer	shape	relative energy (eV)
1	C1-C2-C3-O4 -117°; C2-C3-O4-C5 78°; C3-O4-C5-C6 75°; O4-C5-C6-C7 -109°; C6-C7-O8-C9 -166°	0.000
2	C1-C2-C3-O4 -116°; C2-C3-O4-C5 78°; C3-O4-C5-C6 74°; O4-C5-C6-C7 -111°; C6-C7-O8-C9 -176°	0.001
3	C1-C2-C3-O4 -122°; C2-C3-O4-C5 71°; C3-O4-C5-C6 -179°; O4-C5-C6-C7 -131°; C6-C7-O8-C9 164°	0.056
4	C1-C2-C3-O4 -122°; C2-C3-O4-C5 71°; C3-O4-C5-C6 175°; O4-C5-C6-C7 133°; C6-C7-O8-C9 -165°	0.056
5	C1-C2-C3-O4 0°; C2-C3-O4-C5 169°; C3-O4-C5-C6 177°; O4-C5-C6-C7 128°; C6-C7-O8-C9 -173°	0.065